Bond dissociation enthalpies of C#CCC=CC(=O)COC(C)=O, computed (isolated molecules, 298.15 K, ±0.02 eV):

bond: radicals formed; bond dissociation enthalpy (eV)
- C-H: [C]#CCC=CC(=O)COC(C)=O + hydrogen atom ([H]); 5.757
- C-H: C#CCC=[C]C(=O)COC(C)=O + hydrogen atom ([H]); 4.743
- C-H: C#CC[C]=CC(=O)COC(C)=O + hydrogen atom ([H]); 4.705
- C-C: [C]#C + [CH2]C=CC(=O)COC(C)=O; 4.653
- C-O: C#CCC=CC(=O)C[O] + acetyl radical (C[C]=O); 4.286
- C-H: C#CCC=CC(=O)COC([CH2])=O + hydrogen atom ([H]); 4.251
- C-C: [CH]=CCC#C + CC(=O)OC[C]=O; 4.230
- C-C: C#CCC=CC(=O)CO[C]=O + methyl radical ([CH3]); 4.130
- C-H: C#CCC=CC(=O)[CH]OC(C)=O + hydrogen atom ([H]); 3.908
- C-C: C#C[CH2] + [CH]=CC(=O)COC(C)=O; 3.873
- C-C: C#CCC=C[C]=O + [CH2]OC(C)=O; 3.505
- C-O: C#CCC=CC([CH2])=O + CC([O])=O; 3.480
- C-H: C#C[CH]C=CC(=O)COC(C)=O + hydrogen atom ([H]); 3.335